**Vibrations (calculated, gas phase, harmonic)**

**N#Cc1cc(-c2ccc(C(F)(F)F)cc2)[nH]n1, C11H6F3N3**

Vibrational wavenumbers, cm⁻¹: 9, 39, 49, 72, 112, 154, 179, 211, 224, 284, 379, 407, 414, 430, 445, 495, 518, 564, 583, 588, 606, 609, 643, 698, 703, 712, 757, 794, 825, 855, 864, 979, 984, 994, 1004, 1037, 1082, 1097, 1130, 1183, 1204, 1209, 1211, 1214, 1298, 1333, 1344, 1358, 1424, 1431, 1468, 1478, 1548, 1616, 1631, 1674, 2298, 3184, 3197, 3214, 3216, 3278, 3663
Zero-point energy: 408 kJ/mol
Entropy at 298.15 K (vibrations below 60 cm^-1 counted as 60): 494.0 J/(mol K)
Rotational constants (GHz): 1.897, 0.166, 0.158

**OB(O)[C@@H](Cl)CCl, C2H5BCl2O2**

Vibrational wavenumbers, cm⁻¹: 53, 81, 137, 196, 273, 364, 424, 456, 562, 615, 635, 678, 780, 808, 970, 1029, 1032, 1055, 1168, 1237, 1245, 1321, 1406, 1460, 1479, 3071, 3094, 3160, 3822, 3859
Zero-point energy: 218 kJ/mol
Entropy at 298.15 K (vibrations below 60 cm^-1 counted as 60): 377.3 J/(mol K)
Rotational constants (GHz): 1.763, 1.576, 1.062

**CO[C@@](C)(O)CN(C)C, C6H15NO2**

Vibrational wavenumbers, cm⁻¹: 58, 99, 110, 168, 182, 240, 247, 257, 278, 325, 363, 387, 409, 439, 450, 549, 629, 685, 790, 867, 893, 960, 992, 1068, 1073, 1100, 1120, 1127, 1154, 1184, 1198, 1215, 1249, 1274, 1312, 1329, 1381, 1409, 1443, 1465, 1466, 1471, 1490, 1494, 1498, 1500, 1506, 1514, 1517, 1524, 1526, 2958, 2961, 3001, 3026, 3055, 3080, 3090, 3096, 3100, 3127, 3139, 3140, 3144, 3166, 3630
Zero-point energy: 566 kJ/mol
Entropy at 298.15 K (vibrations below 60 cm^-1 counted as 60): 423.7 J/(mol K)
Rotational constants (GHz): 2.652, 1.091, 0.933

**C[C@@H](C#N)CCC(=O)O, C6H9NO2**

Vibrational wavenumbers, cm⁻¹: 42, 47, 111, 147, 216, 250, 269, 278, 341, 508, 522, 543, 577, 634, 662, 763, 821, 896, 932, 1000, 1041, 1109, 1118, 1148, 1182, 1219, 1272, 1322, 1336, 1375, 1394, 1421, 1437, 1469, 1484, 1505, 1510, 1811, 2287, 3049, 3054, 3058, 3079, 3100, 3110, 3131, 3140, 3772
Zero-point energy: 386 kJ/mol
Entropy at 298.15 K (vibrations below 60 cm^-1 counted as 60): 406.6 J/(mol K)
Rotational constants (GHz): 2.628, 0.977, 0.833

**C#CCNC(=O)c1cccc(CN)c1, C11H12N2O**

Vibrational wavenumbers, cm⁻¹: 20, 46, 53, 64, 94, 135, 178, 195, 247, 277, 284, 310, 331, 380, 407, 447, 456, 500, 550, 600, 644, 674, 679, 703, 757, 807, 825, 858, 906, 931, 949, 994, 1005, 1006, 1015, 1019, 1066, 1092, 1116, 1159, 1179, 1182, 1236, 1256, 1287, 1298, 1339, 1346, 1388, 1427, 1467, 1510, 1512, 1516, 1550, 1639, 1651, 1661, 1727, 2186, 2999, 3048, 3058, 3093, 3172, 3189, 3196, 3214, 3463, 3500, 3590, 3662
Zero-point energy: 552 kJ/mol
Entropy at 298.15 K (vibrations below 60 cm^-1 counted as 60): 497.3 J/(mol K)
Rotational constants (GHz): 0.991, 0.398, 0.288